Bonds broken and formed, calculated (gas phase, 298.15 K, bond dissociation enthalpies in kJ/mol, machine-learned potential, ±1.9 kJ/mol)

C=CC1CC1C=C + ClCl -> C=CC1C(Cl)C1C=C + Cl; broken C-H in C=CC1CC1C=C 454.0, Cl-Cl in ClCl 242.0; formed C-Cl in C=CC1C(Cl)C1C=C 379.8, H-Cl in Cl 431.1; ΔH 696.0 - 810.9 = -114.9 kJ/mol

C=CC1CC1O + N -> NC1CC1O + C=C; broken C-C in C=CC1CC1O 461.7, N-H in N 448.6; formed C-N in NC1CC1O 404.4, C-H in C=C 462.1; ΔH 910.3 - 866.5 = 43.8 kJ/mol